**Calculated geometry (isolated molecules, Å, at the energy minimum)**

11
C3H4F2O2
H -0.949 0.903 -0.944
C 0.603 1.088 0.514
C -0.844 -0.912 0.171
O -0.452 -2.113 -0.254
H 1.135 1.898 0.020
F 1.527 0.271 1.130
H 0.231 -1.995 -0.926
C -0.174 0.285 -0.493
H -0.081 1.475 1.267
F 0.677 -0.146 -1.503
O -1.673 -0.753 1.018
SMILES: O=C(O)[C@H](F)CF